# Isomers (calculated, gas phase, 298.15 K)

## C9H15NO2 (±0.2 kcal/mol)

isomer	enthalpy above the lowest of these (kcal/mol)
C=C[C@@H](CC)C[C@@H](C=C)[N+](=O)[O-]	0.6
C=C[C@@H](CC)C[C@H](C=C)[N+](=O)[O-]	0.0

## C8H11ClN4O (±0.6 kcal/mol)

isomer	enthalpy above the lowest of these (kcal/mol)
O/N=C/[C@@]1(Cl)CCc2c[nH]nc2NC1	75.3
CNc1nc(C)nc(Cl)c1CC(N)=O	0.0
CC(C)c1nc(Cl)cnc1N(N)C=O	45.7

## C10H12O5 (±0.2 kcal/mol)

isomer	enthalpy above the lowest of these (kcal/mol)
O=C(O)C[C@@H](O)[C@@H](O)Oc1ccccc1	0.0
O=C(O)C[C@@H](O)[C@H](O)Oc1ccccc1	2.8

## C15H14N2O (±0.3 kcal/mol)

isomer	enthalpy above the lowest of these (kcal/mol)
C=C[C@@H](OC/C=C/CC#N)c1ccc(C#N)cc1	0.0
C=C[C@@H](OC/C=C\CC#N)c1ccc(C#N)cc1	0.4